**Bonds broken and formed, calculated (gas phase, 298.15 K, bond dissociation enthalpies in kJ/mol, from a machine-learned potential, ±1.9 kJ/mol)**

CC(=O)NCC=N + Cl (hydrogen chloride) → N=CCl + CNC(C)=O (N-methylacetamide): ΔH 32.9 kJ/mol
  broken: C-C in CC(=O)NCC=N 354.6, Cl-H in Cl (hydrogen chloride) 431.1
  formed: C-Cl in N=CCl 360.9, C-H in CNC(C)=O (N-methylacetamide) 391.9

CC(=O)OCC(=N)O + S (hydrogen sulfide) → N=C(O)CS + CC(=O)O (acetic acid): ΔH -22.6 kJ/mol
  broken: C-O in CC(=O)OCC(=N)O 338.3, S-H in S (hydrogen sulfide) 380.5
  formed: C-S in N=C(O)CS 284.1, O-H in CC(=O)O (acetic acid) 457.3

CC(=O)OCC=N + C (methane) → CC (ethane) + N=CCOC=O: ΔH 42.9 kJ/mol
  broken: C-C in CC(=O)OCC=N 398.6, C-H in C (methane) 438.0
  formed: C-C in CC (ethane) 376.5, C-H in N=CCOC=O 417.2